Calculated reaction thermochemistry (gas phase, 298.15 K, from a machine-learned potential, ±3 kJ/mol)

reaction	heat of reaction (kJ/mol)
C#Cc1cc(Cc2ccccc2)c([N+](=O)[O-])o1 + 3 [H][H] = C#Cc1cc(Cc2ccccc2)c(N)o1 + 2 O	-484
C#Cc1cc(Cc2ccccc2)c([N+](=O)[O-])o1 + [H][H] = C=Cc1cc(Cc2ccccc2)c([N+](=O)[O-])o1	-191
C#Cc1cc(NC(C)=O)c(CC)o1 + [H][H] = C=Cc1cc(NC(C)=O)c(CC)o1	-183
C#Cc1cc(NC(C)=O)c(CC)o1 + ClCl = C#Cc1cc(NC(C)=O)c(C(C)Cl)o1 + Cl	-124
C#Cc1cc(OC(C)=O)c(F)o1 + [H][H] = C=Cc1cc(OC(C)=O)c(F)o1	-187
C#Cc1cc(OC(C)=O)c(F)o1 + C = C#Cc1cc(OC=O)c(F)o1 + CC	45
C#Cc1cc(OC(C)=O)oc1C#C + [H][H] = C#Cc1oc(OC(C)=O)cc1C=C	-181
C#Cc1cc(OC(C)=O)oc1C#C + O[N+](=O)[O-] = C#Cc1oc(OC(C)=O)c([N+](=O)[O-])c1C#C + O	-98
C#Cc1cc(OC)c(C=O)o1 + ClCl = C#Cc1cc(OCCl)c(C=O)o1 + Cl	-127
C#Cc1cc(OC)c(C=O)o1 + OO = C#Cc1cc(OC)c(C(=O)O)o1 + O	-355
C#Cc1cc([N+](=O)[O-])oc1S + ClCl = C#Cc1c(S)oc([N+](=O)[O-])c1Cl + Cl	-96
C#Cc1cc([N+](=O)[O-])oc1S + [H][H] = C=Cc1cc([N+](=O)[O-])oc1S	-178